Conformers, computed (gas phase, atoms numbered as in the SMILES, hydrogens last, ±0.004 eV):

O=CCC(=O)CO:

conformer: shape | energy above the lowest (eV)
1: O1-C2-C3-C4 130°; C2-C3-C4-O5 59°; C3-C4-C6-O7 180°; C4-C6-O7-H13 -1°; hydrogen bond O7-H···O5 2.05 Å | 0.000
2: O1-C2-C3-C4 33°; C2-C3-C4-O5 108°; C3-C4-C6-O7 0°; C4-C6-O7-H13 69°; hydrogen bond O7-H···O1 2.04 Å | 0.022
3: O1-C2-C3-C4 -9°; C2-C3-C4-O5 -101°; C3-C4-C6-O7 180°; C4-C6-O7-H13 2°; hydrogen bond O7-H···O5 2.05 Å | 0.022

O=CCC(=O)Oc1ccccc1:

1: O1-C2-C3-C4 -1°; C2-C3-C4-O5 -95°; C3-C4-O6-C7 -171°; C4-O6-C7-C8 74° | 0.000
2: O1-C2-C3-C4 -143°; C2-C3-C4-O5 -45°; C3-C4-O6-C7 180°; C4-O6-C7-C8 115° | 0.005
3: O1-C2-C3-C4 140°; C2-C3-C4-O5 18°; C3-C4-O6-C7 -178°; C4-O6-C7-C8 63° | 0.008
4: O1-C2-C3-C4 138°; C2-C3-C4-O5 6°; C3-C4-O6-C7 179°; C4-O6-C7-C8 112° | 0.008
5: O1-C2-C3-C4 -136°; C2-C3-C4-O5 -144°; C3-C4-O6-C7 178°; C4-O6-C7-C8 61° | 0.040

O=CCC(F)(F)F:

1: O1-C2-C3-C4 138°; C2-C3-C4-F5 60° | 0.000
2: O1-C2-C3-C4 0°; C2-C3-C4-F5 61° | 0.045

O=CCC(F)F:

1: O1-C2-C3-C4 13°; C2-C3-C4-F5 -170° | 0.000
2: O1-C2-C3-C4 139°; C2-C3-C4-F5 -64° | 0.052
3: O1-C2-C3-C4 0°; C2-C3-C4-F5 -60° | 0.128

O=CCC1CC1:

1: O1-C2-C3-C4 5°; C2-C3-C4-C5 159° | 0.000
2: O1-C2-C3-C4 1°; C2-C3-C4-C5 -37° | 0.068
3: O1-C2-C3-C4 -96°; C2-C3-C4-C5 45° | 0.076

O=CCc1ccc(C(F)(F)F)cc1:

1: O1-C2-C3-C4 122°; C2-C3-C4-C5 -75°; C6-C7-C8-F9 -151° | 0.000
2: O1-C2-C3-C4 0°; C2-C3-C4-C5 -89°; C6-C7-C8-F9 -89° | 0.018